**Geometry (computed, isolated molecules, Å, at the energy minimum)**

43
C17H20N3O2P
C -1.43 0.85 3.66
H -1.02 -2.06 -2.15
H 4.22 -2.75 -2.07
H 1.51 2.33 2.61
C -0.48 0.84 -1.83
N 3.00 -2.17 -0.79
C 0.06 0.88 3.32
N -1.62 2.95 -1.84
C -0.87 0.65 -3.15
O 1.63 -0.23 1.84
C -0.50 2.25 0.15
C -0.10 2.32 1.29
C 0.37 -0.23 2.37
C -1.93 2.66 -3.10
C 1.68 -1.25 0.93
C -0.18 -2.07 -2.84
H -2.73 -1.43 -4.05
H 0.75 -1.93 -2.29
H -2.03 1.01 2.76
H -2.53 3.40 -3.62
C -0.36 -1.24 1.83
C 2.93 -1.39 0.22
N -1.60 1.57 -3.80
C 0.49 -1.91 0.90
H -1.71 -0.10 4.10
H 0.26 -2.76 0.28
H -1.39 -1.47 2.05
H 1.95 0.71 4.37
H 0.04 3.04 3.27
H 0.70 1.59 5.26
C -2.00 -1.25 -4.83
H -0.13 -3.04 -3.33
H -1.66 1.64 4.37
H 3.79 -0.81 0.56
H -2.34 -0.44 -5.47
C -0.88 2.02 -1.21
H 0.11 0.12 -1.29
P -0.35 -0.80 -4.15
H 0.62 -0.17 5.13
H -1.89 -2.15 -5.44
C 0.42 2.23 2.65
O 4.30 -2.16 -1.31
C 0.89 0.74 4.60

Structure: CP(C)c1cc(C#CCC(C)(C)c2ccc(/C=N/O)o2)ncn1

36
C15H20O
H -2.67 -1.13 -1.10
C -1.65 -0.93 -1.43
H -0.93 1.11 0.34
C -0.69 -1.47 -0.43
H 0.07 0.30 -3.17
C 1.68 1.34 2.77
C 2.42 1.94 1.76
C -1.50 0.58 -1.70
H 2.86 -0.76 -0.24
O -0.47 -2.94 2.81
C 2.53 -0.17 0.61
C -2.56 0.99 -2.71
H 1.93 -2.81 2.32
C -0.07 -2.45 1.77
H 3.42 1.64 -0.11
H -2.44 0.44 -3.64
C 2.84 1.18 0.68
H 1.35 1.93 3.62
H -2.08 -2.10 1.03
H -2.49 2.06 -2.93
C -1.69 1.36 -0.40
C -1.04 -2.00 0.75
H -1.51 -1.45 -2.39
H 0.78 -0.47 3.49
H 2.66 2.99 1.81
C -0.12 0.89 -2.27
C 1.78 -0.78 1.62
H -1.63 2.44 -0.60
H -0.05 1.94 -2.54
H 0.36 -1.38 -0.68
C 1.41 -2.24 1.54
H -3.56 0.79 -2.32
H 0.68 0.68 -1.55
H 1.71 -2.65 0.57
C 1.36 -0.01 2.70
H -2.67 1.15 0.04

Structure: CC(C)(C)C/C=C/C(=O)Cc1ccccc1

36
C15H20O
H -2.22 1.38 -3.07
H 0.78 1.92 -0.89
H -2.78 0.04 0.62
H -1.11 3.58 -2.64
H -2.41 0.19 -1.79
C 1.64 -4.07 0.56
C 1.29 -3.18 1.57
C -1.70 1.93 0.32
H 1.34 -5.11 0.64
H 2.64 -4.32 -1.32
H -0.93 2.46 0.88
C -1.35 3.47 -1.59
C 0.01 1.39 -1.45
C -1.84 0.54 0.84
C 1.66 -1.84 1.49
H 3.31 -1.94 -1.48
H -2.33 3.93 -1.42
H -1.20 -1.21 1.80
H 2.68 -0.36 0.31
C -2.42 1.26 -2.00
H 0.05 0.34 -1.16
C -1.36 2.00 -1.18
H -2.65 2.45 0.47
H -0.61 4.03 -1.01
H 0.72 -1.35 3.35
C 1.27 -0.85 2.56
H 0.72 -3.52 2.42
C 2.37 -3.63 -0.54
C 2.74 -2.29 -0.62
C -0.94 -0.19 1.53
H 2.15 -0.37 2.99
H 0.25 1.46 -2.52
O 0.85 1.37 1.79
C 0.41 0.25 1.95
H -3.42 1.65 -1.80
C 2.39 -1.40 0.38

Structure: CC(C)(C)C/C=C\C(=O)Cc1ccccc1

30
C13H15ClO
H 1.58 1.94 2.46
H -0.60 -2.61 -0.64
Cl 3.94 -0.66 0.12
C -0.38 -0.01 -1.35
C -2.52 -2.67 0.32
H -4.59 -0.02 0.67
H -2.45 -3.72 0.55
H 2.25 0.06 -2.09
H -4.46 -2.43 1.21
C 2.01 0.72 -1.25
O 3.58 2.72 1.12
H 1.12 -0.82 -0.06
C 0.84 0.16 -0.45
H 1.74 1.69 -1.66
C -2.67 0.04 -0.28
H 4.05 1.43 -0.94
C -3.72 -0.59 0.39
C -3.65 -1.94 0.70
H -0.70 0.97 -1.72
H -0.29 0.67 1.32
C 1.77 1.24 1.65
H -0.09 -0.60 -2.22
H -2.74 1.09 -0.52
H 2.02 0.27 2.08
C -1.48 -2.04 -0.35
C 3.26 0.92 -0.40
C 0.54 1.07 0.74
C 2.94 1.73 0.85
C -1.54 -0.68 -0.66
H 0.23 2.05 0.37

Structure: O=C1CC[C@@H](Cc2ccccc2)C[C@@H]1Cl

47
C14H25N5OSSi
C 1.95 -0.95 1.57
C 1.69 2.88 -0.99
H 0.91 -0.77 1.86
H 2.05 -1.99 1.27
C 1.81 4.06 1.41
H 1.39 3.44 2.20
C -0.89 0.25 -2.80
H 3.55 1.86 -0.54
H 2.58 -0.76 2.43
C 2.33 -0.04 0.42
H -3.09 -2.08 -2.18
H -2.43 -0.04 0.86
H 3.75 3.11 1.70
H -3.49 2.21 -2.49
C -1.17 -1.60 0.24
H 2.26 3.46 -1.72
C -1.66 -0.21 0.11
H -2.38 2.63 -1.18
H -4.40 -1.16 -1.45
C 3.11 3.45 0.89
H 3.65 4.18 0.29
N -0.09 -4.60 2.95
Si -2.34 0.20 -1.60
C 2.70 2.28 0.01
H 3.39 -0.18 0.16
H 1.73 -0.26 -0.46
H -1.22 0.56 -3.79
O 2.13 1.30 0.85
C 0.84 1.93 -1.69
N -1.53 -2.44 1.20
N -0.10 -3.40 -0.19
H -0.85 0.49 0.31
C -3.56 -1.10 -2.14
C -0.83 -4.73 1.73
N -0.84 -3.53 0.89
H -0.46 -0.75 -2.89
C -3.11 1.89 -1.51
N -0.30 -2.18 -0.63
H -3.95 1.91 -0.82
S 0.67 4.07 -0.01
H 1.94 5.07 1.77
H -3.96 -0.88 -3.13
H 0.88 -4.38 2.77
C 0.10 1.17 -2.27
H -0.39 -5.51 1.11
H -0.49 -3.87 3.53
H -1.86 -4.97 1.95

Structure: CCO[C@@H]1CCS[C@@H]1C#CC[Si](C)(C)Cc1nnn(CN)n1